Conformers of O/N=C\[C@H]1Cc2cc(OC(F)(F)F)ccc2CS1, computed (isolated molecules, atoms numbered as in the SMILES, hydrogens last, machine-learned potential, ±0.1 kcal/mol)

conformer: shape | ΔE (kcal/mol)
1: H19-O1-N2-C3 177°; N2-C3-C4-C5 85°; C7-C8-O9-C10 -91°; C8-O9-C10-F11 -60° | 0.00
2: H19-O1-N2-C3 177°; N2-C3-C4-C5 83°; C7-C8-O9-C10 -1°; C8-O9-C10-F11 -60° | 0.16
3: H19-O1-N2-C3 177°; N2-C3-C4-C5 83°; C7-C8-O9-C10 -178°; C8-O9-C10-F11 179° | 0.19
4: H19-O1-N2-C3 178°; N2-C3-C4-C5 87°; C7-C8-O9-C10 -179°; C8-O9-C10-F11 60° | 0.50
5: H19-O1-N2-C3 178°; N2-C3-C4-C5 83°; C7-C8-O9-C10 -97°; C8-O9-C10-F11 -62° | 0.63